Torsional profiles, calculated (gas phase, the rest relaxed at each angle, atoms numbered as in the SMILES, hydrogens last, machine-learned potential, ±0.1 kcal/mol)

C#C[C@@H]1N[C@@H]1[Si](C)(C)C:

N4-C5-Si6-C7 angle (degrees): energy (kcal/mol)
0: 0.5
60: 1.5
120: 0.5
180: 1.4
240: 0.6
300: 1.5

C=CC(=C)O:

C1-C2-C3-C4 angle (degrees): energy (kcal/mol)
0: 3.0
60: 3.9
120: 5.6
180: 0.0
240: 5.6
300: 3.9

C=C=CCc1ccc(Cl)cc1:

C2-C3-C4-C5 angle (degrees): energy (kcal/mol)
0: 0.0
60: 1.9
120: 0.0
180: 2.1
240: 0.0
300: 1.9

N#CC[C@@H](O)Cl:

C2-C3-C4-O5 angle (degrees): energy (kcal/mol)
0: 5.3
60: 0.0
120: 3.1
180: 0.1
240: 5.2
300: 0.9

CC/C=C/S:

C1-C2-C3-C4 angle (degrees): energy (kcal/mol)
0: 0.1
60: 2.1
120: 0.0
180: 2.1
240: 0.0
300: 2.1